Calculated bonds broken and formed (isolated molecules, 298.15 K, bond dissociation enthalpies in kJ/mol, ±2 kJ/mol):

CC(=O)Oc1cccc(CCCO)c1 + S → CC(=O)Oc1cccc(CCCS)c1 + O: ΔH -29 kJ/mol
  broken: C-O in CC(=O)Oc1cccc(CCCO)c1 404, S-H in S 380
  formed: C-S in CC(=O)Oc1cccc(CCCS)c1 317, O-H in O 496

CC(N)(C#N)CC(=O)O + ClCl → NCl + CC(Cl)(C#N)CC(=O)O: ΔH 23 kJ/mol
  broken: N-C in CC(N)(C#N)CC(=O)O 331, Cl-Cl in ClCl 242
  formed: N-Cl in NCl 256, C-Cl in CC(Cl)(C#N)CC(=O)O 294